Hydrogenation of the C=N bond with [H][H] by substituent, computed (gas phase, 298.15 K, ±0.6 kcal/mol)

substituent,molecule,product,reaction enthalpy (kcal/mol)
nitro,N=C(C[N+](=O)[O-])OCC=O,NC(C[N+](=O)[O-])OCC=O,-18.8
cyano,N#CCC(=N)OCC=O,N#CCC(N)OCC=O,-17.2
oxiranyl,N=C(CC1CO1)OCC=O,NC(CC1CO1)OCC=O,-13.6
2-thienyl,N=C(Cc1cccs1)OCC=O,NC(Cc1cccs1)OCC=O,-13.2
H,CC(=N)OCC=O,CC(N)OCC=O,-12.3
trimethylsilyl,C[Si](C)(C)CC(=N)OCC=O,C[Si](C)(C)CC(N)OCC=O,-10.7